Conformers, calculated (gas phase, atoms numbered as in the SMILES, hydrogens last, ±0.004 eV)

O=C(O)c1cnccc1/N=N/c1cncs1:

conformer: shape, energy above the lowest (eV)
1: O1-C2-O3-H17 -180°; O1-C2-C4-C5 0°; C8-C9-N10-N11 0°; N10-N11-C12-C13 179°; hydrogen bond O3-H···N10 1.79 Å, 0.000
2: O1-C2-O3-H17 -2°; O1-C2-C4-C5 -29°; C8-C9-N10-N11 -36°; N10-N11-C12-C13 -180°, 0.075
3: O1-C2-O3-H17 1°; O1-C2-C4-C5 -156°; C8-C9-N10-N11 44°; N10-N11-C12-C13 -12°, 0.213
4: O1-C2-O3-H17 -1°; O1-C2-C4-C5 -26°; C8-C9-N10-N11 -39°; N10-N11-C12-C13 5°, 0.232
5: O1-C2-O3-H17 1°; O1-C2-C4-C5 -140°; C8-C9-N10-N11 -135°; N10-N11-C12-C13 7°, 0.254

O=C(O)c1cncnc1Br:

1: O1-C2-O3-H11 1°; O1-C2-C4-C5 -154°, 0.000
2: O1-C2-O3-H11 -179°; O1-C2-C4-C5 -3°, 0.103

O=C(O)c1cncnc1[N+](=O)[O-]:

1: O1-C2-O3-H13 1°; O1-C2-C4-C5 8°; N8-C9-N10-O11 83°, 0.000
2: O1-C2-O3-H13 -180°; O1-C2-C4-C5 -26°; N8-C9-N10-O11 -128°; hydrogen bond O3-H···O11 1.75 Å, 0.141

O=C(O)c1cncnn1:

1: O1-C2-O3-H10 180°; O1-C2-C4-C5 0°; hydrogen bond O3-H···N9 2.04 Å, 0.000
2: O1-C2-O3-H10 0°; O1-C2-C4-C5 0°, 0.108
3: O1-C2-O3-H10 0°; O1-C2-C4-C5 -178°, 0.171

O=C(O)c1cnn(CCCc2cccc(C(=O)N[C@H]3C[C@H]3Br)c2)c1:

1: O1-C2-O3-H25 0°; O1-C2-C4-C5 -173°; N6-N7-C8-C9 127°; N7-C8-C9-C10 -61°; C8-C9-C10-C11 75°; hydrogen bond N18-H···O1 2.05 Å, 0.000
2: O1-C2-O3-H25 1°; O1-C2-C4-C5 1°; N6-N7-C8-C9 -117°; N7-C8-C9-C10 52°; C8-C9-C10-C11 -84°, 0.054
3: O1-C2-O3-H25 0°; O1-C2-C4-C5 1°; N6-N7-C8-C9 -91°; N7-C8-C9-C10 67°; C8-C9-C10-C11 68°, 0.143
4: O1-C2-O3-H25 0°; O1-C2-C4-C5 -180°; N6-N7-C8-C9 63°; N7-C8-C9-C10 61°; C8-C9-C10-C11 -178°, 0.160
5: O1-C2-O3-H25 0°; O1-C2-C4-C5 0°; N6-N7-C8-C9 -65°; N7-C8-C9-C10 180°; C8-C9-C10-C11 65°, 0.177

O=C(O)c1cnn[nH]1:

1: O1-C2-O3-H9 0°; O1-C2-C4-C5 -180°, 0.000
2: O1-C2-O3-H9 0°; O1-C2-C4-C5 0°, 0.043
3: O1-C2-O3-H9 180°; O1-C2-C4-C5 -180°, 0.222